## Calculated reaction energies (gas phase, 298.15 K, machine-learned potential, ±0.03 eV)

reaction	type	heat of reaction (eV)
CC(=O)OC=CN(C)Cc1cccs1 + hydrogen bromide, Br = CC(=O)OCC(Br)N(C)Cc1cccs1	addition of hydrogen bromide to the C=C bond	-0.940
CC(=O)OC=CN(C)Cc1cccs1 + hydrogen chloride, Cl = CC(=O)OC(Cl)CN(C)Cc1cccs1	addition of hydrogen chloride to the C=C bond	-0.571
CC(=O)OC=CN(C)Cc1cccs1 + chlorine, ClCl = CC(=O)OC=CN(C)C(Cl)c1cccs1 + hydrogen chloride, Cl	chlorination of a saturated carbon	-1.423
CC(=O)OC=CN(C)Cc1cccs1 + hydrogen, [H][H] = CC(=O)OCCN(C)Cc1cccs1	hydrogenation of the C=C bond	-1.120
CC(=O)OC=CN(C)Cc1cccs1 + methane, C = CC(=O)OC=CN(C)C + 2-methylthiophene, Cc1cccs1	exchange of groups with methane	0.183
CC(=O)OC=CN(C)Cc1cccs1 + chlorine, ClCl = CC(=O)OC=CN(C)Cc1sccc1Cl + hydrogen chloride, Cl	chlorination of the aromatic ring	-1.242
CC(=O)OC=CN(C)Cc1cccs1 + hydrogen bromide, Br = CC(=O)OC(Br)CN(C)Cc1cccs1	addition of hydrogen bromide to the C=C bond	-0.632
CC(=O)OC=CN(C)Cc1cccs1 + water, O = CC(=O)OC(O)CN(C)Cc1cccs1	addition of water to the C=C bond	-0.615
CC(=O)OCN(C)C=CF + chlorine, ClCl = CC(=O)OCN(C=CF)CCl + hydrogen chloride, Cl	chlorination of a saturated carbon	-1.332
CC(=O)OCN(C)C=CF + bromine, BrBr = CC(=O)OCN(C)C(Br)C(F)Br	addition of bromine to the C=C bond	-1.157
CC(=O)OCN(C)C=CF + methane, C = ethane, CC + CN(C=CF)COC=O	exchange of groups with methane	0.442
CC(=O)OCN(C)C=CF + hydrogen chloride, Cl = CC(=O)OCN(C)C(Cl)CF	addition of hydrogen chloride to the C=C bond	-0.630
CC(=O)OCN(C)C=CF + chlorine, ClCl = CC(=O)OC(Cl)N(C)C=CF + hydrogen chloride, Cl	chlorination of a saturated carbon	-1.286
CC(=O)OCN(C)C=CF + hydrogen chloride, Cl = CC(=O)OCN(C)CC(F)Cl	addition of hydrogen chloride to the C=C bond	-0.539
CC(=O)OCN(C)C=CF + water, O = acetic acid, CC(=O)O + CN(C=CF)CO	hydrolysis of the C(=O)-O bond	0.095
CC(=O)OCN(C)C=CF + hydrogen bromide, Br = CC(=O)OCN(C)CC(F)Br	addition of hydrogen bromide to the C=C bond	-0.619
CC(C)C=CN(C)CCl + 1,3-butadiene, C=CC=C = CC(C)C1CC=CCC1N(C)CCl	Diels-Alder reaction with 1,3-butadiene	-1.382
CC(C)C=CN(C)CCl + methane, C = ethane, CC + CCC=CN(C)CCl	exchange of groups with methane	0.189
CC(C)C=CN(C)CCl + bromine, BrBr = CC(C)C(Br)C(Br)N(C)CCl	addition of bromine to the C=C bond	-0.931
CC(C)C=CN(C)CCl + hydrogen, [H][H] = CC(C)CCN(C)CCl	hydrogenation of the C=C bond	-1.087
CC(C)C=CN(C)CCl + chlorine, ClCl = CC(C)C=CN(C)C(Cl)Cl + hydrogen chloride, Cl	chlorination of a saturated carbon	-1.091
CC(C)C=CN(C)CCl + hydrogen bromide, Br = CC(C)CC(Br)N(C)CCl	addition of hydrogen bromide to the C=C bond	-0.661
CC(C)C=CN(C)CCl + hydrogen chloride, Cl = CC(C)C(Cl)CN(C)CCl	addition of hydrogen chloride to the C=C bond	-0.498
CC(C)C=CN(C)CCl + water, O = CC(C)CC(O)N(C)CCl	addition of water to the C=C bond	-0.522
CC(C)C=CN(C)CS + 1,3-butadiene, C=CC=C = CC(C)C1CC=CCC1N(C)CS	Diels-Alder reaction with 1,3-butadiene	-1.371
CC(C)C=CN(C)CS + methane, C = C=CN(C)CS + isobutane, CC(C)C	exchange of groups with methane	0.137
CC(C)C=CN(C)CS + chlorine, ClCl = CN(C=CC(C)(C)Cl)CS + hydrogen chloride, Cl	chlorination of a saturated carbon	-1.437
CC(C)C=CN(C)CS + chlorine, ClCl = CC(C)C=CN(C)C(S)Cl + hydrogen chloride, Cl	chlorination of a saturated carbon	-1.269
CC(C)C=CN(C)CS + hydrogen bromide, Br = CC(C)CC(Br)N(C)CS	addition of hydrogen bromide to the C=C bond	-0.753
CC(C)C=CN(C)CS + hydrogen chloride, Cl = CC(C)CC(Cl)N(C)CS	addition of hydrogen chloride to the C=C bond	-0.642
CC(C)C=CN(C)CS + hydrogen chloride, Cl = CC(C)C(Cl)CN(C)CS	addition of hydrogen chloride to the C=C bond	-0.383
CC(C)C=CN(C)CS + methane, C = ethane, CC + CCC=CN(C)CS	exchange of groups with methane	0.172